Bonds broken and formed, calculated (isolated molecules, 298.15 K, bond dissociation enthalpies in kJ/mol, ±2 kJ/mol):

CC(C)CCS(C)(=O)=O + BrBr (bromine) -> CBr (bromomethane) + CC(Br)CCS(C)(=O)=O; broken C-C in CC(C)CCS(C)(=O)=O 371, Br-Br in BrBr (bromine) 192; formed C-Br in CBr (bromomethane) 294, C-Br in CC(Br)CCS(C)(=O)=O 302; ΔH 563 - 596 = -33 kJ/mol